## Tautomers, computed (isolated molecules, 298.15 K, ±0.4 kcal/mol)

| tautomer A | tautomer B | ΔH (A to B) (kcal/mol) | ΔG (A to B) (kcal/mol) |
| --- | --- | --- | --- |
| [SiH3]C1=CCC(=S)S1 | [SiH3]c1ccc(S)s1 | -10.3 | -11.0 |
| CN(C)c1cn[nH]n1 | CN(C)c1cnn[nH]1 | 5.9 | 5.9 |
| CN(C)c1c[nH]nn1 | CN(C)c1cnn[nH]1 | 1.9 | 1.8 |